Molecules relaxed and distorted, calculated positions (Å). Atoms in the order of the SMILES, hydrogens last

O=[N+]([O-])CC(=S)OCOC(F)(F)F

22.0 kcal/mol higher:
atom x y z
O1 -0.150 0.976 -3.389
N2 -0.602 0.006 -2.708
O3 -1.709 -0.445 -2.662
C4 0.446 -0.840 -2.059
C5 0.073 -1.111 -0.671
S6 0.144 -2.522 0.107
O7 -0.453 -0.037 -0.101
C8 -0.933 -0.048 1.249
O9 0.186 0.052 2.190
C10 0.748 1.188 2.342
F11 1.509 1.506 1.363
F12 1.583 1.111 3.424
F13 -0.023 2.176 2.546
H14 1.396 -0.198 -2.007
H15 0.655 -1.754 -2.686
H16 -1.520 0.788 1.378
H17 -1.406 -0.926 1.472

Relaxed:
atom x y z
O1 -0.206 0.968 -3.368
N2 -0.566 -0.020 -2.753
O3 -1.704 -0.459 -2.702
C4 0.483 -0.795 -2.017
C5 0.030 -1.103 -0.616
S6 0.169 -2.557 0.074
O7 -0.435 0.026 -0.059
C8 -0.895 -0.021 1.277
O9 0.169 0.000 2.197
C10 0.800 1.183 2.370
F11 1.546 1.517 1.319
F12 1.586 1.068 3.420
F13 -0.053 2.187 2.582
H14 1.377 -0.178 -2.005
H15 0.644 -1.711 -2.572
H16 -1.531 0.849 1.391
H17 -1.417 -0.953 1.462

COCc1ccnc(-c2cccs2)n1

Relaxed:
atom x y z
C1 -4.159 -1.365 1.664
O2 -3.004 -0.557 1.708
C3 -2.115 -0.883 0.672
C4 -0.909 0.005 0.732
C5 -0.740 0.985 1.699
C6 0.428 1.731 1.620
N7 1.353 1.538 0.681
C8 1.091 0.563 -0.199
C9 2.085 0.323 -1.241
C10 3.262 0.996 -1.451
C11 3.980 0.495 -2.564
C12 3.331 -0.546 -3.171
S13 1.854 -0.924 -2.402
N14 0.002 -0.212 -0.217
H15 -3.902 -2.423 1.766
H16 -4.701 -1.223 0.725
H17 -4.792 -1.069 2.495
H18 -1.785 -1.926 0.750
H19 -2.589 -0.763 -0.309
H20 -1.482 1.150 2.463
H21 0.633 2.518 2.335
H22 3.576 1.814 -0.822
H23 4.929 0.885 -2.901
H24 3.650 -1.111 -4.031

57.8 kcal/mol higher:
atom x y z
C1 -4.196 -1.330 1.717
O2 -3.008 -0.526 1.640
C3 -2.075 -0.848 0.700
C4 -0.913 0.052 0.700
C5 -0.746 0.958 1.628
C6 0.404 1.660 1.644
N7 1.346 1.535 0.682
C8 1.058 0.498 -0.169
C9 2.034 0.328 -1.229
C10 3.257 0.985 -1.394
C11 4.003 0.431 -2.634
C12 3.328 -0.490 -3.064
S13 1.873 -0.924 -2.380
N14 0.011 -0.232 -0.259
H15 -3.921 -2.450 1.859
H16 -4.713 -1.146 0.794
H17 -4.796 -1.054 2.540
H18 -1.845 -1.996 0.735
H19 -2.543 -0.737 -0.316
H20 -1.520 1.209 2.461
H21 0.670 2.596 2.296
H22 3.611 1.864 -0.875
H23 4.914 0.920 -2.904
H24 3.681 -1.099 -4.036